Proton affinities (computed, isolated molecules, 298.15 K, from a machine-learned potential, ±0.02 eV)

**N#CCNC(=O)NCC(N)=O**

ion formed,atom,proton affinity (eV)
N#CCNC(=[OH+])NCC(N)=O,O,9.456
N#CCNC(=O)NCC(N)=[OH+],O,9.447

**N#CCNC(=O)NCC1CC1**

ion formed,atom,proton affinity (eV)
N#CCNC(=[OH+])NCC1CC1,O,9.281

**N#CCNC(=O)NCCN**

ion formed,atom,proton affinity (eV)
N#CCNC(=O)NCC[NH3+],N,9.946

**N#CCNC(=O)NCCc1ccccc1**

ion formed,atom,proton affinity (eV)
N#CCNC(=[OH+])NCCc1ccccc1,O,9.293

**N#CCNC(=O)NCF**

ion formed,atom,proton affinity (eV)
N#CCNC(=[OH+])NCF,O,8.736

**NC(=O)CNC(=O)NCC(F)(F)F**

ion formed,atom,proton affinity (eV)
NC(=O)CNC(=[OH+])NCC(F)(F)F,O,9.581